**Geometry, computed (isolated molecules, Å, at the energy minimum)**

29
C13H13FO2
H -0.5921 2.0868 0.3603
H 1.2386 -0.3855 0.7087
C 1.2466 -2.6827 -2.9815
H -0.7886 -3.1724 -2.5517
H -2.6931 1.8856 4.5905
C 1.9798 -0.4815 -2.4383
C -0.2492 -0.0336 2.1036
H 1.4271 3.0470 -0.7795
C 1.3923 1.9771 -0.6453
O -1.8021 0.1842 3.8018
C 2.2594 -1.7443 -2.9542
H 2.3448 1.5092 -0.4399
C 0.1916 1.4038 0.0805
H -1.2704 -0.9119 -1.6217
H 0.0448 -0.8968 2.6821
C 0.3916 1.1866 -1.4168
C 0.7120 -0.1650 -1.9562
C -1.3954 0.7236 2.6358
C -2.9235 0.8413 4.3970
H 2.7602 0.2665 -2.4156
H -0.2974 1.7601 -2.0234
H 3.2384 -2.0005 -3.3306
H -3.1127 0.3116 5.3233
H -3.7871 0.7858 3.7390
C 0.4230 0.2753 0.9843
F 1.5063 -3.9057 -3.4741
C -0.2844 -1.1434 -2.0026
O -1.9331 1.6862 2.1397
C -0.0275 -2.4075 -2.5154

Structure: COC(=O)/C=C\[C@H]1C[C@H]1c1ccc(F)cc1

26
C11H12O3
H 2.8973 -0.3126 3.5348
C 0.6599 -0.8095 -1.6075
O -3.5008 1.4399 -0.8051
H -5.2822 2.3461 -0.5610
O 1.1580 -2.0871 1.4121
C -0.1823 0.1396 -0.8781
H 2.4750 0.4430 -1.3993
H 2.5640 -0.7662 -2.7620
H 0.9405 -2.2160 3.4653
C -4.3105 2.3699 -0.0814
H 0.2648 0.6822 -0.0514
C 2.4541 -0.7789 2.6735
C 2.1213 -0.4873 -1.8187
C 1.9488 -1.3567 0.5736
H -3.8797 3.3664 -0.1324
C 2.7608 -0.5412 1.2944
O -1.8063 2.0022 0.5601
H 1.8920 -2.5908 -1.2006
C -1.4666 0.3764 -1.1616
C 1.7524 -1.5727 -0.8629
C -2.2308 1.3528 -0.3647
H 0.1714 -1.3619 -2.3978
C 1.4827 -1.7214 2.6812
H -1.9859 -0.1274 -1.9647
H 3.4906 0.1395 0.8933
H -4.3888 2.0718 0.9610

Structure: COC(=O)/C=C/[C@H]1C[C@H]1c1ccco1

24
C8H14O2
H 2.2563 0.0519 0.5209
H -1.2741 -2.9958 0.4255
C -0.1985 -2.5124 -1.4532
O -2.1634 -1.3837 -0.5578
C 0.3158 -1.6258 -0.3276
C 1.5178 0.5356 -0.1134
H 1.5327 3.8684 0.7220
H -0.2415 0.2856 -1.2229
H -2.9324 -1.4723 1.3652
H 2.7090 2.2188 -0.6779
H 2.0960 2.5112 1.7015
H 0.2139 -3.5040 -1.5539
C 1.6878 2.0029 -0.3547
H -1.8131 -0.1267 1.0557
H -3.4443 -0.1076 0.3463
C -1.0804 -2.2143 -0.3027
H -0.4464 -2.0091 -2.3760
C 1.3990 2.8048 0.9091
H -0.1291 1.7012 1.3158
C -2.6063 -0.7405 0.6212
O 0.0595 2.6438 1.3402
C 0.4995 -0.1897 -0.5875
H 1.0328 -2.0733 0.3476
H 1.0091 2.3309 -1.1433

Structure: CO[C@H]1C[C@H]1/C=C/CCO

24
C8H14O2
C -1.8010 1.1996 -0.2822
O -2.9244 1.7636 0.3028
O 3.4661 -1.3166 0.9269
H 2.8621 -0.5975 1.1328
H -0.7360 1.1756 1.6195
H 3.8664 -2.5303 -0.6253
C 3.3165 -1.6080 -0.4502
H -3.1963 0.2493 1.6924
H -2.0026 0.4980 -1.0867
H 1.8026 -2.0874 -1.8857
C -3.7396 0.7772 0.9043
H 1.4210 -2.5810 -0.2333
H -4.5975 1.2864 1.3324
H -4.0830 0.0489 0.1649
H -0.0195 -1.1596 1.0068
H -0.0013 1.9986 -1.2820
H 3.7713 -0.8222 -1.0633
C -0.5944 0.9008 0.5821
C -0.5981 2.0624 -0.3855
C 0.1948 -0.3255 0.3443
H 1.3339 0.3133 -1.2949
C 1.8524 -1.7821 -0.8377
H -0.6833 3.0469 0.0479
C 1.0900 -0.5104 -0.6306

Structure: CO[C@H]1C[C@@H]1/C=C/CCO